Calculated enthalpies of isomers (gas phase, 298.15 K, ±0.2 kcal/mol)

C9H9NOS

isomer	relative enthalpy (kcal/mol)
C#CCC/C(=N/O)c1cccs1	0.4
C#CCC/C(=N\O)c1cccs1	0.0

C6H9NO4

isomer	relative enthalpy (kcal/mol)
NCC(=O)/C=C(/O)CC(=O)O	5.4
NCC(=O)/C=C(\O)CC(=O)O	0.0

C14H21F3NPS

isomer	relative enthalpy (kcal/mol)
CN(c1ccsc1)[C@@H]1CCC[C@]1(C)[P@](CF)CC(F)F	3.4
CN(c1ccsc1)[C@@H]1CCC[C@@]1(C)[P@](CF)CC(F)F	0.0
CN(c1ccsc1)[C@@H]1CCC[C@]1(C)[P@@](CF)CC(F)F	0.9
CN(c1ccsc1)[C@@H]1CCC[C@@]1(C)[P@@](CF)CC(F)F	1.9